## Computed bond dissociation enthalpy by substituent (gas phase, 298.15 K, ±2 kJ/mol)

substituent: molecule; product; bond dissociation enthalpy (kJ/mol)
- H: Nc1cccnc1 (3-aminopyridine); Nc1c[c]cnc1 + [H]; 471.7
- formyl: Nc1cccnc1C=O; Nc1c[c]cnc1C=O + [H]; 471.9
- aminomethyl: NCc1ncccc1N; NCc1nc[c]cc1N + [H]; 471.9
- hydroxymethyl: Nc1cccnc1CO; Nc1c[c]cnc1CO + [H]; 474.1
- dimethylamino: CN(C)c1ncccc1N; CN(C)c1nc[c]cc1N + [H]; 474.8
- methylthio: CSc1ncccc1N; CSc1nc[c]cc1N + [H]; 475.2
- methoxy: COc1ncccc1N; COc1nc[c]cc1N + [H]; 477.1
- methylsulfonyloxy: CS(=O)(=O)Oc1ncccc1N; CS(=O)(=O)Oc1nc[c]cc1N + [H]; 477.1

- ethynyl: C#CCNS(=O)(=O)c1cccc(OC)c1; C#C[CH]NS(=O)(=O)c1cccc(OC)c1 + [H]; 354.4
- methylthio: COc1cccc(S(=O)(=O)NCSC)c1; COc1cccc(S(=O)(=O)N[CH]SC)c1 + [H]; 381.0
- carbamoyl: COc1cccc(S(=O)(=O)NCC(N)=O)c1; COc1cccc(S(=O)(=O)N[CH]C(N)=O)c1 + [H]; 383.6
- dimethylamino: COc1cccc(S(=O)(=O)NCN(C)C)c1; COc1cccc(S(=O)(=O)N[CH]N(C)C)c1 + [H]; 386.0
- methylsulfonyl: COc1cccc(S(=O)(=O)NCS(C)(=O)=O)c1; COc1cccc(S(=O)(=O)N[CH]S(C)(=O)=O)c1 + [H]; 392.7
- methyl: CCNS(=O)(=O)c1cccc(OC)c1; C[CH]NS(=O)(=O)c1cccc(OC)c1 + [H]; 394.9
- tert-butyl: COc1cccc(S(=O)(=O)NCC(C)(C)C)c1; COc1cccc(S(=O)(=O)N[CH]C(C)(C)C)c1 + [H]; 397.1
- chloro: COc1cccc(S(=O)(=O)NCCl)c1; COc1cccc(S(=O)(=O)N[CH]Cl)c1 + [H]; 400.5